Heats of reaction (computed, isolated molecules, 298.15 K, ±0.6 kcal/mol)

| reaction | reaction enthalpy (kcal/mol) | ΔG (kcal/mol) |
| --- | --- | --- |
| C=CCNC(=O)c1cccc(C(C)=O)c1 + O ⇌ C=CCNC(=O)c1cccc(C(C)(O)O)c1 | -2.7 | 9.2 |
| C=CCNC(=O)c1cccc(C(C)=O)c1 + O ⇌ CC(=O)c1cccc(C(=O)NCC(C)O)c1 | -14.4 | -2.7 |
| N#CC(N)(CC(=O)O)C(N)=O + ClCl ⇌ N#CC(N)(C(N)=O)C(Cl)C(=O)O + Cl | -24.5 | -23.7 |
| N#CC(N)(CC(=O)O)C(N)=O ⇌ CC(N)(C#N)C(N)=O + O=C=O | -6.9 | -18.0 |
| O=[N+]([O-])CCC(Cl)[N+](=O)[O-] + ClCl ⇌ O=[N+]([O-])CCC(Cl)(Cl)[N+](=O)[O-] + Cl | -21.6 | -20.7 |
| O=[N+]([O-])CCC(Cl)[N+](=O)[O-] + C ⇌ CCC[N+](=O)[O-] + O=[N+]([O-])CCl | 5.2 | 2.2 |
| COC1CC(=O)N(C)C1 + ClCl ⇌ COC1CC(=O)N(CCl)C1 + Cl | -30.4 | -29.6 |
| COC1CC(=O)N(C)C1 + ClCl ⇌ COC1(Cl)CC(=O)N(C)C1 + Cl | -33.4 | -32.6 |
| N#CCNS(=O)(=O)CCN + C ⇌ CCS(=O)(=O)NCC#N + CN | 8.4 | 5.4 |
| N#CCNS(=O)(=O)CCN + ClCl ⇌ N#CCNS(=O)(=O)CC(N)Cl + Cl | -29.0 | -29.1 |
| CC1CC(S)C(=O)O1 + ClCl ⇌ O=C1OC(CCl)CC1S + Cl | -26.6 | -26.2 |
| CC1CC(S)C(=O)O1 + ClCl ⇌ CC1CC(S)(Cl)C(=O)O1 + Cl | -27.1 | -26.3 |